**Enthalpies of isomers (calculated, isolated molecules, 298.15 K)**

C9H17NO (±0.009 eV)

isomer	relative enthalpy (eV)
CN(C)/C=C(\O)CC1CCC1	0.000
CN(C)/C=C(/O)CC1CCC1	0.210

C12H9BrO (±0.01 eV)

isomer	relative enthalpy (eV)
Brc1cccc(/C=C/c2ccco2)c1	0.000
Brc1cccc(/C=C\c2ccco2)c1	0.173

C9H15NO2 (±0.01 eV)

isomer	relative enthalpy (eV)
C=CC/C(O)=C/C(=O)CN(C)C	0.000
C=CC/C(O)=C\C(=O)CN(C)C	0.409

C7H14BNO3 (±0.01 eV)

isomer	relative enthalpy (eV)
C=C[C@H](O/C=C\B(O)O)N(C)C	0.000
C=C[C@H](O/C=C/B(O)O)N(C)C	0.050

C12H16N6O2S (±0.013 eV)

isomer	relative enthalpy (eV)
C[C@H](c1ncon1)c1nnc(C(=O)N[C@]2(C)C[C@@H]2CN)s1	0.000
C[C@H](c1ncon1)c1nnc(C(=O)N[C@@]2(C)C[C@H]2CN)s1	0.001
C[C@H](c1ncon1)c1nnc(C(=O)N[C@]2(C)C[C@H]2CN)s1	0.050
C[C@H](c1ncon1)c1nnc(C(=O)N[C@@]2(C)C[C@@H]2CN)s1	0.080

C8H17NO (±0.009 eV)

isomer	relative enthalpy (eV)
CC(C)[C@H]1CO[C@H](CN)C1	0.000
CC(C)[C@H]1CO[C@@H](CN)C1	0.011

C8H14FN3O2 (±0.01 eV)

isomer	relative enthalpy (eV)
NN[C@H]1[C@H]2C[C@@H](F)CO[C@H]2[C@H]1C(N)=O	0.000
NN[C@H]1[C@H]2C[C@H](F)CO[C@@H]2[C@H]1C(N)=O	0.288
NN[C@H]1[C@H]2C[C@@H](F)CO[C@@H]2[C@H]1C(N)=O	0.319
NN[C@H]1[C@H]2C[C@@H](F)CO[C@@H]2[C@@H]1C(N)=O	0.361

C11H12N2O4 (±0.03 eV)

isomer	relative enthalpy (eV)
CC(=O)Nc1cccc(NC(=O)CC(=O)O)c1	0.000
CC(=O)NCOC(=O)c1cccc(C(N)=O)c1	0.107
COC(=O)c1cccc(NC(=O)CC(N)=O)c1	0.219
COC(=O)[C@H](NC(=O)c1ccccc1)C(N)=O	0.360
CC(=O)CC/C(=N\O)c1ccc([N+](=O)[O-])cc1	5.670